## Geometry and vibrations of C[S@](=O)/C(C[S@@](C)=O)=N\O, C4H9NO3S2, computed (isolated molecules, Å, at the energy minimum)

19
C[S@](=O)/C(C[S@@](C)=O)=N\O
C 0.399 2.223 -1.032
S 1.803 1.282 -0.423
O 2.410 0.578 -1.576
C 0.828 0.012 0.455
C 0.758 -1.332 -0.185
S -0.843 -1.653 -1.009
C -1.828 -1.883 0.470
O -1.297 -0.376 -1.612
N 0.324 0.199 1.613
O 0.490 1.525 2.028
H 0.826 3.001 -1.661
H -0.112 2.659 -0.176
H -0.255 1.561 -1.594
H 0.922 -2.133 0.533
H 1.503 -1.378 -0.981
H -2.852 -2.012 0.128
H -1.739 -1.003 1.103
H -1.490 -2.777 0.992
H 0.153 1.508 2.927

Harmonic vibrations (cm^-1): 44, 74, 121, 137, 188, 200, 217, 228, 231, 278, 315, 328, 343, 390, 420, 441, 520, 546, 672, 692, 705, 711, 845, 957, 966, 970, 993, 1011, 1099, 1112, 1132, 1189, 1295, 1334, 1337, 1390, 1443, 1457, 1460, 1468, 1471, 1667, 3045, 3047, 3066, 3134, 3152, 3159, 3163, 3168, 3835
Zero-point energy: 87.4 kcal/mol
Entropy at 298.15 K (vibrations below 60 cm^-1 counted as 60): 452.6 J/(mol K)
Rotational constants (GHz): 1.397, 0.777, 0.638